**Conformers (calculated, isolated molecules, atoms numbered as in the SMILES, hydrogens last, from a machine-learned potential, ±0.1 kcal/mol)**

CC(C)/C=C\C(=O)OCc1ccncc1

conformer: shape | ΔE (kcal/mol)
- 1: C1-C2-C4-C5 -141°; C4-C5-C6-O7 -11°; C5-C6-O8-C9 180°; C6-O8-C9-C10 174°; O8-C9-C10-C11 156° | 0.00
- 2: C1-C2-C4-C5 -110°; C4-C5-C6-O7 12°; C5-C6-O8-C9 180°; C6-O8-C9-C10 -173°; O8-C9-C10-C11 -165° | 0.04
- 3: C1-C2-C4-C5 -124°; C4-C5-C6-O7 0°; C5-C6-O8-C9 -180°; C6-O8-C9-C10 -173°; O8-C9-C10-C11 28° | 0.06
- 4: C1-C2-C4-C5 141°; C4-C5-C6-O7 -165°; C5-C6-O8-C9 178°; C6-O8-C9-C10 -83°; O8-C9-C10-C11 -80° | 1.11

COC(=O)[C@]1(P(C)C)S[C@H]2NC[C@@H](B(O)O)[C@H]2[C@@H]1N(C)C

- 1: C1-O2-C3-O4 0°; O2-C3-C5-P6 5°; C3-C5-P6-C7 -176°; C12-C13-B14-O15 -149°; C13-B14-O15-H36 -6° | 0.00
- 2: C1-O2-C3-O4 0°; O2-C3-C5-P6 8°; C3-C5-P6-C7 -76°; C12-C13-B14-O15 26°; C13-B14-O15-H36 -178° | 0.45
- 3: C1-O2-C3-O4 0°; O2-C3-C5-P6 2°; C3-C5-P6-C7 -176°; C12-C13-B14-O15 -151°; C13-B14-O15-H36 -179° | 2.83
- 4: C1-O2-C3-O4 0°; O2-C3-C5-P6 -178°; C3-C5-P6-C7 -174°; C12-C13-B14-O15 -150°; C13-B14-O15-H36 -179° | 2.86
- 5: C1-O2-C3-O4 0°; O2-C3-C5-P6 -177°; C3-C5-P6-C7 -174°; C12-C13-B14-O15 -151°; C13-B14-O15-H36 -7° | 3.88

CN(C=O)CB(O)O

- 1: C1-N2-C3-O4 -178°; C1-N2-C5-B6 114°; N2-C5-B6-O7 -128°; C5-B6-O7-H15 -177°; C5-B6-O8-H16 1°; hydrogen bond O8-H···O4 1.82 Å | 0.00
- 2: C1-N2-C3-O4 -176°; C1-N2-C5-B6 -153°; N2-C5-B6-O7 65°; C5-B6-O7-H15 179°; C5-B6-O8-H16 21° | 3.32
- 3: C1-N2-C3-O4 -175°; C1-N2-C5-B6 106°; N2-C5-B6-O7 -127°; C5-B6-O7-H15 2°; C5-B6-O8-H16 3°; hydrogen bond O8-H···O4 1.86 Å | 3.76

ONc1ncccc1OCc1ccc2scnc2c1

- 1: H20-O1-N2-C3 11°; O1-N2-C3-N4 -17°; C7-C8-O9-C10 -4°; C8-O9-C10-C11 -70°; O9-C10-C11-C12 -33°; hydrogen bond O1-H···N4 1.92 Å | 0.00
- 2: H20-O1-N2-C3 -13°; O1-N2-C3-N4 18°; C7-C8-O9-C10 0°; C8-O9-C10-C11 -70°; O9-C10-C11-C12 -36°; hydrogen bond O1-H···N4 1.92 Å | 0.45
- 3: H20-O1-N2-C3 -12°; O1-N2-C3-N4 17°; C7-C8-O9-C10 5°; C8-O9-C10-C11 174°; O9-C10-C11-C12 -48°; hydrogen bond O1-H···N4 1.93 Å | 0.57
- 4: H20-O1-N2-C3 -11°; O1-N2-C3-N4 17°; C7-C8-O9-C10 3°; C8-O9-C10-C11 177°; O9-C10-C11-C12 -65°; hydrogen bond O1-H···N4 1.93 Å | 0.61
- 5: H20-O1-N2-C3 12°; O1-N2-C3-N4 -18°; C7-C8-O9-C10 -2°; C8-O9-C10-C11 179°; O9-C10-C11-C12 -101°; hydrogen bond O1-H···N4 1.93 Å | 1.14

O=C[C@H](Cc1ccco1)C(F)F

- 1: O1-C2-C3-C4 -9°; C2-C3-C4-C5 177°; C3-C4-C5-C6 119°; C2-C3-C10-F11 -59° | 0.00
- 2: O1-C2-C3-C4 -17°; C2-C3-C4-C5 -69°; C3-C4-C5-C6 89°; C2-C3-C10-F11 -171° | 0.80
- 3: O1-C2-C3-C4 85°; C2-C3-C4-C5 57°; C3-C4-C5-C6 -117°; C2-C3-C10-F11 177° | 1.04
- 4: O1-C2-C3-C4 -48°; C2-C3-C4-C5 -75°; C3-C4-C5-C6 -124°; C2-C3-C10-F11 -57° | 1.24
- 5: O1-C2-C3-C4 67°; C2-C3-C4-C5 71°; C3-C4-C5-C6 118°; C2-C3-C10-F11 179° | 1.28

O=C(CCC(=O)[C@H]1CC[C@H]2CCCC[C@H]2C1)c1ccoc1

- 1: O1-C2-C3-C4 1°; C2-C3-C4-C5 -178°; C3-C4-C5-O6 5°; C4-C5-C7-C8 171°; O1-C2-C17-C18 -1° | 0.00
- 2: O1-C2-C3-C4 14°; C2-C3-C4-C5 67°; C3-C4-C5-O6 16°; C4-C5-C7-C8 73°; O1-C2-C17-C18 4° | 0.53
- 3: O1-C2-C3-C4 -2°; C2-C3-C4-C5 -178°; C3-C4-C5-O6 -5°; C4-C5-C7-C8 162°; O1-C2-C17-C18 -180° | 0.56
- 4: O1-C2-C3-C4 4°; C2-C3-C4-C5 -177°; C3-C4-C5-O6 -7°; C4-C5-C7-C8 148°; O1-C2-C17-C18 2° | 1.42
- 5: O1-C2-C3-C4 -6°; C2-C3-C4-C5 -178°; C3-C4-C5-O6 121°; C4-C5-C7-C8 180°; O1-C2-C17-C18 0° | 1.62